Proton affinities, calculated (isolated molecules, 298.15 K, ±0.5 kcal/mol)

**N#CCNc1cccc(S)c1**

ion formed: atom | proton affinity (kcal/mol)
N#CC[NH2+]c1cccc(S)c1: N | 204.1
N#CCNc1cccc([SH2+])c1: S | 190.9
[NH+]#CCNc1cccc(S)c1: N | 189.7

**CC(=O)CC(=O)CO**

CC(=[OH+])CC(=O)CO: O | 205.5

**CC(C)(C)Oc1nnnn1C(F)(F)F**

CC(C)(C)Oc1[nH+]nnn1C(F)(F)F: N | 205.7
CC(C)(C)Oc1n[nH+]nn1C(F)(F)F: N | 205.0
CC(C)(C)Oc1nn[nH+]n1C(F)(F)F: N | 193.1

**O=C1CCCC1c1cccs1**

[OH+]=C1CCCC1c1cccs1: O | 204.2

**C=COCC(=C)C1CCC1**

C=C[OH+]CC(=C)C1CCC1: O | 190.1